**Conformers (calculated, gas phase, atoms numbered as in the SMILES, hydrogens last, machine-learned potential, ±0.1 kcal/mol)**

**O=C[C@H]1C[C@H]2C[C@@H](Cl)C[C@]2(C(=O)O)[C@H](C(=O)N[C@H]2CCCNC2)S1**

conformer,shape,energy above the lowest (kcal/mol)
1,O1-C2-C3-C4 5°; C9-C10-C11-O12 108°; C10-C11-O13-H35 178°; C10-C14-C15-O16 -50°; C14-C15-N17-C18 173°; C2 on C3 equatorial; C6 on C5 equatorial; C9 on C10 equatorial; C11 on C10 axial; C15 on C14 axial; N17 on C18 equatorial,0.00
2,O1-C2-C3-C4 3°; C9-C10-C11-O12 -71°; C10-C11-O13-H35 -177°; C10-C14-C15-O16 -52°; C14-C15-N17-C18 173°; C2 on C3 equatorial; C6 on C5 equatorial; C9 on C10 equatorial; C11 on C10 axial; C15 on C14 axial; N17 on C18 equatorial,0.29
3,O1-C2-C3-C4 6°; C9-C10-C11-O12 107°; C10-C11-O13-H35 178°; C10-C14-C15-O16 -64°; C14-C15-N17-C18 -177°; C2 on C3 equatorial; C6 on C5 equatorial; C9 on C10 equatorial; C11 on C10 axial; C15 on C14 axial; N17 on C18 equatorial,0.49
4,O1-C2-C3-C4 -126°; C9-C10-C11-O12 108°; C10-C11-O13-H35 179°; C10-C14-C15-O16 -52°; C14-C15-N17-C18 173°; C2 on C3 equatorial; C6 on C5 equatorial; C9 on C10 equatorial; C11 on C10 axial; C15 on C14 axial; N17 on C18 equatorial,1.87
5,O1-C2-C3-C4 116°; C9-C10-C11-O12 -72°; C10-C11-O13-H35 -176°; C10-C14-C15-O16 -11°; C14-C15-N17-C18 171°; C2 on C3 equatorial; C6 on C5 equatorial; C9 on C10 equatorial; C11 on C10 axial; C15 on C14 axial; N17 on C18 equatorial,3.77

**O=C[C@H]1C[C@H]2C[C@@H](Cl)C[C@]2(C(=O)O)[C@@H](C(=O)N[C@@H]2CCCNC2)S1**

conformer,shape,energy above the lowest (kcal/mol)
1,O1-C2-C3-C4 2°; C9-C10-C11-O12 -72°; C10-C11-O13-H35 -176°; C10-C14-C15-O16 -74°; C14-C15-N17-C18 -173°; C2 on C3 equatorial; C6 on C5 equatorial; C9 on C10 equatorial; C11 on C10 axial; C15 on C14 equatorial; N17 on C18 equatorial,0.00
2,O1-C2-C3-C4 -126°; C9-C10-C11-O12 106°; C10-C11-O13-H35 179°; C10-C14-C15-O16 -54°; C14-C15-N17-C18 -180°; C2 on C3 equatorial; C6 on C5 equatorial; C9 on C10 equatorial; C11 on C10 axial; C15 on C14 equatorial; N17 on C18 equatorial,0.82
3,O1-C2-C3-C4 2°; C9-C10-C11-O12 -70°; C10-C11-O13-H35 -176°; C10-C14-C15-O16 -77°; C14-C15-N17-C18 -173°; C2 on C3 equatorial; C6 on C5 equatorial; C9 on C10 equatorial; C11 on C10 axial; C15 on C14 equatorial; N17 on C18 equatorial,2.09
4,O1-C2-C3-C4 5°; C9-C10-C11-O12 103°; C10-C11-O13-H35 179°; C10-C14-C15-O16 -49°; C14-C15-N17-C18 179°; C2 on C3 equatorial; C6 on C5 equatorial; C9 on C10 equatorial; C11 on C10 axial; C15 on C14 equatorial; N17 on C18 equatorial,2.37
5,O1-C2-C3-C4 6°; C9-C10-C11-O12 29°; C10-C11-O13-H35 179°; C10-C14-C15-O16 -6°; C14-C15-N17-C18 -176°; C2 on C3 equatorial; C6 on C5 equatorial; C9 on C10 equatorial; C11 on C10 axial; C15 on C14 equatorial; N17 on C18 equatorial,3.07